Reaction thermochemistry, calculated (gas phase, 298.15 K, from a machine-learned potential, ±0.03 eV)

reaction                                                                               reaction enthalpy (eV)  Gibbs energy of reaction (eV)
CC(C)COC(=O)NCS(C)(=O)=O + O (water) = CC(C)COC(=O)O + CS(=O)(=O)CN                    0.337                   0.242
C=CC(Cl)OC(C)=N + Br (hydrogen bromide) = CC(=N)OC(Cl)CCBr                             -0.753                  -0.275
CC(=O)OCOCCCO = CC(=O)OCOCCC=O + [H][H] (hydrogen)                                     0.858                   0.415
OCc1cccc(CO)n1 + O[N+](=O)[O-] (nitric acid) = O=[N+]([O-])c1ccc(CO)nc1CO + O (water)  -1.122                  -1.039